Proton affinity by substituent, computed (gas phase, 298.15 K, machine-learned potential, ±2 kJ/mol):

substituent: molecule | product | proton affinity (kJ/mol)
acetyl: CC(=O)COC(=O)C(O)S | CC(=O)C[OH+]C(=O)C(O)S | 779.1
cyclopropyl: O=C(OCC1CC1)C(O)S | O=C([OH+]CC1CC1)C(O)S | 770.7
chloro: O=C(OCCl)C(O)S | O=C([OH+]CCl)C(O)S | 728.0
methoxycarbonyl: COC(=O)COC(=O)C(O)S | COC(=O)C[OH+]C(=O)C(O)S | 766.2
phenyl: O=C(OCc1ccccc1)C(O)S | O=C([OH+]Cc1ccccc1)C(O)S | 779.8
mercapto: O=C(OCS)C(O)S | O=C([OH+]CS)C(O)S | 744.1
methoxy: COCOC(=O)C(O)S | COC[OH+]C(=O)C(O)S | 752.4
methylsulfonyl: CS(=O)(=O)COC(=O)C(O)S | CS(=O)(=O)C[OH+]C(=O)C(O)S | 740.2